# Electron affinities of radicals, computed (gas phase, 298.15 K, ±1.9 kJ/mol)

radical                  anion                     electron affinity (kJ/mol)
CC(=O)OCC[NH]            CC(=O)OCC[NH-]            107
[CH2]C(=O)OCN            [CH2-]C(=O)OCN            169
[CH2]C(=O)OCC(C)C        [CH2-]C(=O)OCC(C)C        171
[CH2]C(=O)OCC(C)(C)C     [CH2-]C(=O)OCC(C)(C)C     174
[CH2]C(=O)OC[Si](C)(C)C  [CH2-]C(=O)OC[Si](C)(C)C  175
[CH2]C(=O)OCCN           [CH2-]C(=O)OCCN           179
[CH2]C(=O)OC[SiH3]       [CH2-]C(=O)OC[SiH3]       180
[CH2]C(=O)OCP(C)C        [CH2-]C(=O)OCP(C)C        191
[CH2]C(=O)OCS            [CH2-]C(=O)OCS            199
[CH2]C(=O)OCF            [CH2-]C(=O)OCF            206
[CH2]C(=O)OCC(F)F        [CH2-]C(=O)OCC(F)F        207
[CH2]C(=O)OCC(F)(F)F     [CH2-]C(=O)OCC(F)(F)F     212
[CH2]C(=O)OCOC(F)(F)F    [CH2-]C(=O)OCOC(F)(F)F    225
CC(=O)OC[S]              CC(=O)OC[S-]              236